Calculated conformers of C=C(C)/C=C/OCC(=C)N(C)C (gas phase, atoms numbered as in the SMILES, hydrogens last, ±0.4 kJ/mol)

| conformer | shape | ΔE (kJ/mol) |
| --- | --- | --- |
| 1 | C1-C2-C4-C5 179°; C4-C5-O6-C7 -1°; C5-O6-C7-C8 -179°; O6-C7-C8-C9 -102°; C7-C8-N10-C11 -40° | 0.0 |
| 2 | C1-C2-C4-C5 179°; C4-C5-O6-C7 0°; C5-O6-C7-C8 178°; O6-C7-C8-C9 125°; C7-C8-N10-C11 -36° | 0.2 |
| 3 | C1-C2-C4-C5 180°; C4-C5-O6-C7 -175°; C5-O6-C7-C8 67°; O6-C7-C8-C9 -109°; C7-C8-N10-C11 -177° | 2.6 |
| 4 | C1-C2-C4-C5 180°; C4-C5-O6-C7 172°; C5-O6-C7-C8 -66°; O6-C7-C8-C9 109°; C7-C8-N10-C11 177° | 2.6 |
| 5 | C1-C2-C4-C5 179°; C4-C5-O6-C7 -1°; C5-O6-C7-C8 -179°; O6-C7-C8-C9 10°; C7-C8-N10-C11 -44° | 5.2 |